Geometry (computed, isolated molecules, Å, at the energy minimum):

26
C8H16O2
H 0.537 0.356 -2.353
O -0.853 2.714 -0.441
H -0.806 -2.082 -1.102
C -0.593 -1.393 1.411
H 0.306 -1.957 1.661
H -0.883 -0.830 2.299
H -1.188 0.021 -2.364
C 0.245 1.670 1.442
C -0.051 -1.290 -1.058
C 1.321 -1.959 -1.033
C -0.203 -0.443 -2.317
C 0.732 0.557 0.527
O -1.375 3.380 1.630
H 1.079 2.281 1.795
H -0.070 -1.056 -3.209
H 1.095 1.013 -0.394
H -1.390 -2.107 1.201
C -0.701 2.611 0.748
H 1.582 0.060 0.999
H -1.926 3.973 1.103
C -0.353 -0.479 0.214
H -0.247 1.289 2.337
H -1.282 0.065 0.013
H 2.119 -1.216 -1.044
H 1.449 -2.588 -1.913
H 1.457 -2.589 -0.154
SMILES: CC(C)[C@@H](C)CCC(=O)O

26
C8H15F3
H -1.701 -1.024 2.405
C 0.343 1.047 -0.559
H 1.079 -1.597 -0.857
H -0.102 -1.698 2.725
H -0.824 -0.153 -1.952
F -0.226 2.963 -2.675
C -0.702 0.888 -1.655
C -0.068 0.422 0.775
H -1.229 -1.166 -0.049
H 0.733 0.369 2.805
H 0.524 2.111 -0.398
H 1.959 0.259 1.542
F 0.809 1.232 -3.432
H 1.616 -1.868 0.801
H -1.293 -2.649 1.851
C -0.403 -1.077 0.663
F -1.289 1.502 -3.847
C -0.904 -1.641 1.989
H -0.989 0.920 1.099
C 0.755 -1.918 0.133
H 1.178 1.797 1.879
C -0.350 1.648 -2.901
C 1.010 0.722 1.814
H -1.673 1.256 -1.322
H 0.458 -2.964 0.060
H 1.290 0.619 -0.892
SMILES: CC(C)[C@@H](C)CCC(F)(F)F

27
C8H17NO
H -0.049 -0.205 -2.115
C -1.705 2.037 -0.079
H 1.403 -0.219 2.417
C 1.210 -1.146 1.876
H -2.940 2.748 1.374
H -3.368 1.178 0.796
C 0.829 0.262 -0.197
H 0.854 1.143 0.452
H 2.169 -1.569 1.577
H 2.288 -0.834 -1.381
H 0.296 1.495 -1.859
H 2.962 -0.106 0.078
C 0.115 -2.199 -0.112
H -0.594 -2.085 -0.932
C -0.090 0.598 -1.375
H 0.742 -1.849 2.564
H -2.007 -0.037 -0.566
N -2.715 1.936 0.830
C -1.546 0.848 -1.007
H 2.564 0.901 -1.307
C 0.312 -0.902 0.667
O -0.989 3.017 -0.139
H -2.115 1.083 -1.910
H 1.058 -2.552 -0.532
H -0.262 -2.982 0.546
H -0.664 -0.598 1.059
C 2.242 0.037 -0.726
SMILES: CC(C)[C@@H](C)CCC(N)=O

27
C8H18O
C -0.578 1.671 -1.736
H 0.146 -1.468 -0.884
H -0.952 2.456 -1.078
H 0.874 -2.061 1.442
H 0.579 2.200 1.316
C -0.168 -1.832 1.198
H 1.609 0.074 0.430
C 0.031 1.262 1.238
H 2.742 1.811 -0.768
H -0.512 -3.653 0.103
H -0.767 -3.801 1.841
H -2.690 -2.562 1.495
H -1.267 -0.670 -0.227
H 1.982 2.600 -2.152
C -0.906 -3.141 0.980
H 1.482 3.021 -0.522
H 1.081 0.347 -1.931
H -1.018 1.498 1.052
H -0.431 2.113 -2.721
C 1.798 2.193 -1.157
O -2.291 -2.957 0.717
C 0.737 1.099 -1.213
C 0.594 0.369 0.135
H -0.590 -1.335 2.076
C -0.224 -0.914 -0.016
H -1.350 0.907 -1.826
H 0.092 0.771 2.208
SMILES: CC(C)[C@@H](C)CCCO

25
C7H15NO2
H -0.451 0.740 -1.273
H 1.401 -0.464 -0.345
H -1.083 1.755 1.537
C 1.178 0.036 1.712
H -1.627 -1.082 -1.311
H 1.130 2.605 0.532
H -1.136 -1.270 1.135
H 1.900 0.850 1.695
H 0.390 2.976 -1.019
C -1.351 1.464 0.521
H -1.530 -2.785 -0.790
C -0.986 -1.851 -0.894
C -0.333 -1.446 0.416
H -1.808 2.330 0.043
O 0.824 -3.046 -1.714
N 0.068 -2.110 -1.923
O 0.121 -1.364 -2.889
H 0.245 -2.292 0.787
C 0.575 -0.217 0.333
H -2.112 0.686 0.585
C -0.124 1.017 -0.267
H 0.407 0.281 2.442
H 1.695 -0.857 2.065
H 1.758 1.866 -0.945
C 0.848 2.181 -0.433
SMILES: CC(C)[C@@H](C)CC[N+](=O)[O-]

23
C7H15Br
H 0.703 -1.191 -1.350
H -0.879 -0.460 -3.082
H 1.399 -1.611 0.942
Br 2.884 0.548 -0.611
H -2.681 1.226 -0.305
H 1.511 0.723 2.952
H -0.615 -1.914 -0.449
H -0.340 1.024 -1.175
H 0.026 -0.733 1.586
H 2.849 1.582 2.174
C -1.619 -0.243 -2.311
C -1.995 0.461 0.060
H 0.924 1.380 0.612
C -0.947 0.131 -0.995
H -2.258 0.563 -2.670
H -2.584 -0.426 0.305
C 0.732 -0.768 0.750
C 2.252 0.674 2.152
C -0.020 -1.001 -0.555
C 1.542 0.511 0.826
H 2.907 -0.176 2.340
H -1.550 0.831 0.984
H -2.240 -1.131 -2.182
SMILES: CC(C)CC[C@@H](C)Br